Bonds broken and formed, computed (isolated molecules, 298.15 K, bond dissociation enthalpies in kcal/mol, machine-learned potential, ±0.5 kcal/mol)

COC(=O)c1nccc(F)n1 + S → Fc1ccnc(S)n1 + COC=O; broken C-C in COC(=O)c1nccc(F)n1 97.8, S-H in S 90.9; formed C-S in Fc1ccnc(S)n1 87.8, C-H in COC=O 99.4; ΔH 188.7 - 187.2 = 1.5 kcal/mol